Conformers of CC#C/C=N/CN(C)C (calculated, isolated molecules, atoms numbered as in the SMILES, hydrogens last, ±0.1 kcal/mol):

| conformer | shape | energy above the lowest (kcal/mol) |
| --- | --- | --- |
| 1 | C4-N5-C6-N7 -127°; N5-C6-N7-C8 63° | 0.00 |
| 2 | C4-N5-C6-N7 127°; N5-C6-N7-C8 63° | 0.00 |
| 3 | C4-N5-C6-N7 -126°; N5-C6-N7-C8 -64° | 1.45 |
| 4 | C4-N5-C6-N7 127°; N5-C6-N7-C8 -174° | 1.45 |
| 5 | C4-N5-C6-N7 -127°; N5-C6-N7-C8 -65° | 1.46 |